A relaxed molecule: computed positions (Å); atoms in the order of the SMILES, hydrogens last

**COc1ccc(CC(F)F)cc1**

Angles: C1–O2–C3 117°, O2–C3–C4 116°, O2–C3–C12 125°, C4–C3–C12 120°, C3–C4–C5 120°, C4–C5–C6 121°, C5–C6–C7 121°, C5–C6–C11 118°, C7–C6–C11 121°, C6–C7–C8 112°, C7–C8–F9 110°, C7–C8–F10 110°, F9–C8–F10 107°, C6–C11–C12 121°, C3–C12–C11 119°

atom x y z
C1 2.886 1.136 2.348
O2 1.940 1.830 1.559
C3 0.988 1.083 0.940
C4 0.074 1.792 0.160
C5 -0.936 1.119 -0.504
C6 -1.063 -0.269 -0.411
C7 -2.142 -0.994 -1.167
C8 -1.653 -1.511 -2.497
F9 -0.722 -2.485 -2.312
F10 -2.684 -2.079 -3.181
C11 -0.145 -0.961 0.369
C12 0.878 -0.300 1.047
H13 3.553 1.891 2.748
H14 3.457 0.426 1.747
H15 2.402 0.606 3.170
H16 0.171 2.866 0.095
H17 -1.644 1.683 -1.099
H18 -2.982 -0.329 -1.368
H19 -2.517 -1.851 -0.607
H20 -1.209 -0.743 -3.130
H21 -0.220 -2.036 0.452
H22 1.570 -0.871 1.645